# Geometry (computed, isolated molecules, Å, at the energy minimum)

35
C12H21NO
H 2.35 1.92 -0.68
C 2.50 3.13 -2.38
H -0.86 -3.00 2.02
C 0.04 0.35 -0.30
N 1.52 -0.91 -1.75
H 0.52 0.47 2.48
H 2.06 3.45 -3.31
C 0.13 -0.53 2.67
C 0.57 1.61 -1.95
H 1.82 -1.14 -2.70
C -0.59 -0.89 0.28
H -2.96 0.01 1.19
H -0.42 -0.25 -2.29
H -2.45 -2.48 1.47
C 1.88 2.23 -1.61
H -1.45 -1.19 -0.34
O 0.44 -1.89 0.15
H 0.95 0.54 0.28
H 1.61 -2.91 -1.12
H -1.98 -2.21 3.15
H 0.94 -1.24 2.55
H -1.51 1.64 -1.19
H -1.74 1.20 1.66
H -0.21 -0.55 3.71
C 0.47 0.08 -1.73
C 0.88 -2.11 -1.17
H -2.52 0.21 2.89
C -1.61 -2.22 2.12
C -1.04 -0.86 1.74
C -0.50 1.71 -0.79
C -2.13 0.20 1.88
H 0.02 -2.43 -1.78
H -0.42 2.56 -0.12
H 0.24 1.97 -2.93
H 3.45 3.55 -2.09
SMILES: C=C[C@@H]1C[C@@H]2[C@@H]1NCO[C@H]2C(C)(C)C